## Isomers (computed, gas phase, 298.15 K, machine-learned potential, ±0.2 kcal/mol)

### C4H7BO4

isomer	ΔH relative to the lowest isomer listed (kcal/mol)
O=C(/C=C/CO)B(O)O	0.0
O=C(/C=C\CO)B(O)O	1.8

### C9H14OSSi

isomer	ΔH relative to the lowest isomer listed (kcal/mol)
C[Si](C)(C)O/C=C\c1cccs1	0.0
C[Si](C)(C)O/C=C/c1cccs1	2.0